# Bonds broken and formed (calculated, gas phase, 298.15 K, bond dissociation enthalpies in kcal/mol, from a machine-learned potential, ±0.6 kcal/mol)

CC(=O)c1cc(C(C)C)no1 + hydrogen bromide (Br) → bromomethane (CBr) + CCc1cc(C(C)=O)on1: ΔH 6.6 kcal/mol
  broken: C-C in CC(=O)c1cc(C(C)C)no1 79.7, Br-H in hydrogen bromide (Br) 87.2
  formed: C-Br in bromomethane (CBr) 70.2, C-H in CCc1cc(C(C)=O)on1 90.1

CC(=O)c1cc(C(F)(F)F)no1 + hydrogen peroxide (OO) → OC(F)(F)F + CC(=O)c1cc(O)no1: ΔH -72.3 kcal/mol
  broken: C-C in CC(=O)c1cc(C(F)(F)F)no1 109.9, O-O in hydrogen peroxide (OO) 50.1
  formed: C-O in OC(F)(F)F 114.6, C-O in CC(=O)c1cc(O)no1 117.7

CC(=O)c1cc(C(N)=O)no1 + chlorine (ClCl) → NC(=O)c1cc(Cl)on1 + acetyl chloride (CC(=O)Cl): ΔH -22.9 kcal/mol
  broken: C-C in CC(=O)c1cc(C(N)=O)no1 103.3, Cl-Cl in chlorine (ClCl) 57.8
  formed: C-Cl in NC(=O)c1cc(Cl)on1 99.8, C-Cl in acetyl chloride (CC(=O)Cl) 84.2